# Bond lengths and angles (calculated, isolated molecules, atoms numbered as in the SMILES, hydrogens last)

## CC(C)c1cc(CCO)n[nH]1

| bond | length (Å) |
| --- | --- |
| C1-C2 | 1.523 |
| C2-C3 | 1.530 |
| C2-C4 | 1.497 |
| C4:C5 | 1.379 |
| C5:C6 | 1.413 |
| C6-C7 | 1.497 |
| C7-C8 | 1.522 |
| C8-O9 | 1.413 |
| C6:N10 | 1.330 |
| N10:N11 | 1.348 |
| N11:C4 | 1.353 |

| angle | value (degrees) |
| --- | --- |
| C1-C2-C3 | 110.7 |
| C1-C2-C4 | 110.8 |
| C3-C2-C4 | 110.8 |
| C2-C4-C5 | 132.2 |
| C2-C4-N11 | 122.2 |
| C5-C4-N11 | 105.5 |
| C4-C5-C6 | 105.6 |
| C5-C6-C7 | 128.4 |
| C5-C6-N10 | 110.8 |
| C7-C6-N10 | 120.8 |
| C6-C7-C8 | 113.0 |
| C7-C8-O9 | 112.6 |
| C6-N10-N11 | 104.8 |
| N10-N11-C4 | 113.3 |

## COC(=O)c1cnc(C(F)(F)F)n1CCO

| bond | length (Å) |
| --- | --- |
| C1-O2 | 1.434 |
| O2-C3 | 1.333 |
| C3=O4 | 1.214 |
| C3-C5 | 1.462 |
| C5:C6 | 1.377 |
| C6:N7 | 1.359 |
| N7:C8 | 1.316 |
| C8-C9 | 1.499 |
| C9-F10 | 1.318 |
| C9-F11 | 1.343 |
| C9-F12 | 1.342 |
| C8:N13 | 1.355 |
| N13-C14 | 1.462 |
| C14-C15 | 1.522 |
| C15-O16 | 1.407 |
| N13:C5 | 1.380 |

| angle | value (degrees) |
| --- | --- |
| C1-O2-C3 | 114.6 |
| O2-C3-O4 | 123.3 |
| O2-C3-C5 | 110.6 |
| O4-C3-C5 | 126.1 |
| C3-C5-C6 | 129.1 |
| C3-C5-N13 | 124.9 |
| C6-C5-N13 | 106.0 |
| C5-C6-N7 | 110.6 |
| C6-N7-C8 | 104.5 |
| N7-C8-C9 | 123.2 |
| N7-C8-N13 | 113.7 |
| C9-C8-N13 | 123.1 |
| C8-C9-F10 | 111.2 |
| C8-C9-F11 | 111.1 |

## CS[C@H](Br)Cc1ccc(C)cc1

| bond | length (Å) |
| --- | --- |
| C1-S2 | 1.797 |
| S2-C3 | 1.785 |
| C3-Br4 | 1.972 |
| C3-C5 | 1.524 |
| C5-C6 | 1.503 |
| C6:C7 | 1.394 |
| C7:C8 | 1.389 |
| C8:C9 | 1.395 |
| C9-C10 | 1.503 |
| C9:C11 | 1.393 |
| C11:C12 | 1.391 |
| C12:C6 | 1.392 |

| angle | value (degrees) |
| --- | --- |
| C1-S2-C3 | 100.0 |
| S2-C3-Br4 | 112.3 |
| S2-C3-C5 | 109.6 |
| Br4-C3-C5 | 109.9 |
| C3-C5-C6 | 113.0 |
| C5-C6-C7 | 120.1 |
| C5-C6-C12 | 121.5 |
| C7-C6-C12 | 118.4 |
| C6-C7-C8 | 120.8 |
| C7-C8-C9 | 120.9 |
| C8-C9-C10 | 120.9 |
| C8-C9-C11 | 118.1 |
| C10-C9-C11 | 121.0 |
| C9-C11-C12 | 121.1 |

## C#C[C@H]1C(=O)OC[C@H]1C(F)F

| bond | length (Å) |
| --- | --- |
| C1#C2 | 1.204 |
| C2-C3 | 1.462 |
| C3-C4 | 1.537 |
| C4=O5 | 1.190 |
| C4-O6 | 1.354 |
| O6-C7 | 1.434 |
| C7-C8 | 1.526 |
| C8-C9 | 1.502 |
| C9-F10 | 1.356 |
| C9-F11 | 1.361 |
| C8-C3 | 1.532 |

| angle | value (degrees) |
| --- | --- |
| C1-C2-C3 | 178.4 |
| C2-C3-C4 | 108.8 |
| C2-C3-C8 | 113.4 |
| C4-C3-C8 | 101.4 |
| C3-C4-O5 | 127.6 |
| C3-C4-O6 | 109.1 |
| O5-C4-O6 | 123.4 |
| C4-O6-C7 | 110.8 |
| O6-C7-C8 | 104.9 |
| C7-C8-C9 | 113.3 |
| C7-C8-C3 | 101.5 |
| C9-C8-C3 | 115.6 |
| C8-C9-F10 | 109.7 |
| C8-C9-F11 | 109.0 |

## C#C[C@H]1C(=O)OC[C@@H]1C(F)F

| bond | length (Å) |
| --- | --- |
| C1#C2 | 1.204 |
| C2-C3 | 1.452 |
| C3-C4 | 1.532 |
| C4=O5 | 1.190 |
| C4-O6 | 1.354 |
| O6-C7 | 1.436 |
| C7-C8 | 1.527 |
| C8-C9 | 1.505 |
| C9-F10 | 1.359 |
| C9-F11 | 1.360 |
| C8-C3 | 1.528 |

| angle | value (degrees) |
| --- | --- |
| C1-C2-C3 | 177.9 |
| C2-C3-C4 | 114.0 |
| C2-C3-C8 | 115.2 |
| C4-C3-C8 | 102.2 |
| C3-C4-O5 | 127.9 |
| C3-C4-O6 | 108.7 |
| O5-C4-O6 | 123.3 |
| C4-O6-C7 | 111.2 |
| O6-C7-C8 | 105.1 |
| C7-C8-C9 | 114.0 |
| C7-C8-C3 | 101.7 |
| C9-C8-C3 | 113.8 |
| C8-C9-F10 | 109.4 |
| C8-C9-F11 | 110.4 |

## C#CCc1cccc(/C=C/Cl)c1

| bond | length (Å) |
| --- | --- |
| C1#C2 | 1.205 |
| C2-C3 | 1.459 |
| C3-C4 | 1.515 |
| C4:C5 | 1.398 |
| C5:C6 | 1.385 |
| C6:C7 | 1.391 |
| C7:C8 | 1.394 |
| C8-C9 | 1.466 |
| C9=C10 | 1.334 |
| C10-Cl11 | 1.723 |
| C8:C12 | 1.402 |
| C12:C4 | 1.385 |

| angle | value (degrees) |
| --- | --- |
| C1-C2-C3 | 179.9 |
| C2-C3-C4 | 114.9 |
| C3-C4-C5 | 118.3 |
| C3-C4-C12 | 122.3 |
| C5-C4-C12 | 119.4 |
| C4-C5-C6 | 120.2 |
| C5-C6-C7 | 120.1 |
| C6-C7-C8 | 120.5 |
| C7-C8-C9 | 118.6 |
| C7-C8-C12 | 118.8 |
| C9-C8-C12 | 122.7 |
| C8-C9-C10 | 125.2 |
| C9-C10-Cl11 | 122.0 |
| C8-C12-C4 | 121.1 |